Conformers (calculated, isolated molecules, atoms numbered as in the SMILES, hydrogens last, ±0.1 kcal/mol)

C=C(C)CC(=O)OC[S@@](C)=O:

{"conformer": "1", "shape": "C1-C2-C4-C5 103°; C2-C4-C5-O6 80°; C4-C5-O7-C8 173°; C5-O7-C8-S9 -108°; O7-C8-S9-C10 66°", "delta_e_kcal_per_mol": 0.00}
{"conformer": "2", "shape": "C1-C2-C4-C5 -105°; C2-C4-C5-O6 95°; C4-C5-O7-C8 173°; C5-O7-C8-S9 -82°; O7-C8-S9-C10 178°", "delta_e_kcal_per_mol": 0.29}
{"conformer": "3", "shape": "C1-C2-C4-C5 -115°; C2-C4-C5-O6 10°; C4-C5-O7-C8 -180°; C5-O7-C8-S9 -84°; O7-C8-S9-C10 171°", "delta_e_kcal_per_mol": 0.41}
{"conformer": "4", "shape": "C1-C2-C4-C5 114°; C2-C4-C5-O6 -8°; C4-C5-O7-C8 177°; C5-O7-C8-S9 -84°; O7-C8-S9-C10 170°", "delta_e_kcal_per_mol": 0.52}
{"conformer": "5", "shape": "C1-C2-C4-C5 -114°; C2-C4-C5-O6 1°; C4-C5-O7-C8 -179°; C5-O7-C8-S9 88°; O7-C8-S9-C10 64°", "delta_e_kcal_per_mol": 0.54}

C=C(C)COC(=O)CC#CC:

{"conformer": "1", "shape": "C1-C2-C4-O5 124°; C2-C4-O5-C6 171°; C4-O5-C6-O7 2°; O5-C6-C8-C9 52°", "delta_e_kcal_per_mol": 0.00}
{"conformer": "2", "shape": "C1-C2-C4-O5 124°; C2-C4-O5-C6 172°; C4-O5-C6-O7 3°; O5-C6-C8-C9 59°", "delta_e_kcal_per_mol": 0.01}
{"conformer": "3", "shape": "C1-C2-C4-O5 124°; C2-C4-O5-C6 171°; C4-O5-C6-O7 2°; O5-C6-C8-C9 44°", "delta_e_kcal_per_mol": 0.02}
{"conformer": "4", "shape": "C1-C2-C4-O5 122°; C2-C4-O5-C6 177°; C4-O5-C6-O7 -1°; O5-C6-C8-C9 180°", "delta_e_kcal_per_mol": 0.17}
{"conformer": "5", "shape": "C1-C2-C4-O5 -2°; C2-C4-O5-C6 178°; C4-O5-C6-O7 1°; O5-C6-C8-C9 52°", "delta_e_kcal_per_mol": 0.37}

C=C(C)COC(=O)CC(C)C:

{"conformer": "1", "shape": "C1-C2-C4-O5 121°; C2-C4-O5-C6 178°; C4-O5-C6-O7 -2°; O5-C6-C8-C9 162°; C6-C8-C9-C10 169°", "delta_e_kcal_per_mol": 0.00}
{"conformer": "2", "shape": "C1-C2-C4-O5 -118°; C2-C4-O5-C6 86°; C4-O5-C6-O7 6°; O5-C6-C8-C9 62°; C6-C8-C9-C10 57°", "delta_e_kcal_per_mol": 0.05}
{"conformer": "3", "shape": "C1-C2-C4-O5 123°; C2-C4-O5-C6 171°; C4-O5-C6-O7 1°; O5-C6-C8-C9 56°; C6-C8-C9-C10 57°", "delta_e_kcal_per_mol": 0.16}
{"conformer": "4", "shape": "C1-C2-C4-O5 0°; C2-C4-O5-C6 -179°; C4-O5-C6-O7 -1°; O5-C6-C8-C9 161°; C6-C8-C9-C10 170°", "delta_e_kcal_per_mol": 0.20}
{"conformer": "5", "shape": "C1-C2-C4-O5 -2°; C2-C4-O5-C6 176°; C4-O5-C6-O7 -1°; O5-C6-C8-C9 134°; C6-C8-C9-C10 173°", "delta_e_kcal_per_mol": 0.33}

C=C(C)COC(=O)CC=O:

{"conformer": "1", "shape": "C1-C2-C4-O5 -122°; C2-C4-O5-C6 -178°; C4-O5-C6-O7 1°; O5-C6-C8-C9 -175°; C6-C8-C9-O10 138°", "delta_e_kcal_per_mol": 0.00}
{"conformer": "2", "shape": "C1-C2-C4-O5 -120°; C2-C4-O5-C6 -168°; C4-O5-C6-O7 -4°; O5-C6-C8-C9 -80°; C6-C8-C9-O10 0°", "delta_e_kcal_per_mol": 0.05}
{"conformer": "3", "shape": "C1-C2-C4-O5 0°; C2-C4-O5-C6 -180°; C4-O5-C6-O7 0°; O5-C6-C8-C9 -175°; C6-C8-C9-O10 138°", "delta_e_kcal_per_mol": 0.28}
{"conformer": "4", "shape": "C1-C2-C4-O5 122°; C2-C4-O5-C6 178°; C4-O5-C6-O7 1°; O5-C6-C8-C9 -13°; C6-C8-C9-O10 123°", "delta_e_kcal_per_mol": 0.51}
{"conformer": "5", "shape": "C1-C2-C4-O5 -2°; C2-C4-O5-C6 178°; C4-O5-C6-O7 3°; O5-C6-C8-C9 83°; C6-C8-C9-O10 0°", "delta_e_kcal_per_mol": 0.63}

C=C(C)COC(=O)CCO:

{"conformer": "1", "shape": "C1-C2-C4-O5 -123°; C2-C4-O5-C6 -179°; C4-O5-C6-O7 -1°; O5-C6-C8-C9 170°; C6-C8-C9-O10 63°; hydrogen bond O10-H···O7 2.13 Å", "delta_e_kcal_per_mol": 0.00}
{"conformer": "2", "shape": "C1-C2-C4-O5 122°; C2-C4-O5-C6 177°; C4-O5-C6-O7 -1°; O5-C6-C8-C9 170°; C6-C8-C9-O10 63°; hydrogen bond O10-H···O7 2.13 Å", "delta_e_kcal_per_mol": 0.02}
{"conformer": "3", "shape": "C1-C2-C4-O5 5°; C2-C4-O5-C6 87°; C4-O5-C6-O7 4°; O5-C6-C8-C9 -172°; C6-C8-C9-O10 -63°; hydrogen bond O10-H···O7 2.15 Å", "delta_e_kcal_per_mol": 0.22}
{"conformer": "4", "shape": "C1-C2-C4-O5 120°; C2-C4-O5-C6 100°; C4-O5-C6-O7 -1°; O5-C6-C8-C9 171°; C6-C8-C9-O10 63°; hydrogen bond O10-H···O7 2.14 Å", "delta_e_kcal_per_mol": 0.22}
{"conformer": "5", "shape": "C1-C2-C4-O5 -117°; C2-C4-O5-C6 88°; C4-O5-C6-O7 5°; O5-C6-C8-C9 -170°; C6-C8-C9-O10 -63°; hydrogen bond O10-H···O7 2.13 Å", "delta_e_kcal_per_mol": 0.25}

C=C(C)COC(=O)CO:

{"conformer": "1", "shape": "C1-C2-C4-O5 122°; C2-C4-O5-C6 175°; C4-O5-C6-O7 0°; O5-C6-C8-O9 179°; C6-C8-O9-H19 1°; hydrogen bond O9-H···O7 2.08 Å", "delta_e_kcal_per_mol": 0.00}
{"conformer": "2", "shape": "C1-C2-C4-O5 -122°; C2-C4-O5-C6 -100°; C4-O5-C6-O7 0°; O5-C6-C8-O9 180°; C6-C8-O9-H19 1°; hydrogen bond O9-H···O7 2.07 Å", "delta_e_kcal_per_mol": 0.15}
{"conformer": "3", "shape": "C1-C2-C4-O5 116°; C2-C4-O5-C6 -88°; C4-O5-C6-O7 -4°; O5-C6-C8-O9 177°; C6-C8-O9-H19 3°; hydrogen bond O9-H···O7 2.08 Å", "delta_e_kcal_per_mol": 0.20}
{"conformer": "4", "shape": "C1-C2-C4-O5 0°; C2-C4-O5-C6 -178°; C4-O5-C6-O7 1°; O5-C6-C8-O9 -179°; C6-C8-O9-H19 -1°; hydrogen bond O9-H···O7 2.08 Å", "delta_e_kcal_per_mol": 0.27}
{"conformer": "5", "shape": "C1-C2-C4-O5 122°; C2-C4-O5-C6 175°; C4-O5-C6-O7 1°; O5-C6-C8-O9 19°; C6-C8-O9-H19 -38°", "delta_e_kcal_per_mol": 2.43}